# Reaction enthalpies from bond strengths (calculated, gas phase, 298.15 K, bond dissociation enthalpies in kcal/mol, ±0.6 kcal/mol)

Clc1ccc(Cc2ccccc2)cn1 + CCl → C + Clc1cc(Cc2ccccc2)cnc1Cl: ΔH -2.6 kcal/mol
  broken: H-C in Clc1ccc(Cc2ccccc2)cn1 114.2, C-Cl in CCl 83.6
  formed: H-C in C 104.7, C-Cl in Clc1cc(Cc2ccccc2)cnc1Cl 95.7